**Calculated bond dissociation enthalpies of CC(=O)c1cc(F)on1 (isolated molecules, 298.15 K, machine-learned potential, ±2 kJ/mol)**

bond	radicals formed	bond dissociation enthalpy (kJ/mol)
C-C	methyl radical ([CH3]) + O=[C]c1cc(F)on1	375
C-C	acetyl radical (C[C]=O) + Fc1c[c]no1	423
C-F	CC(=O)c1c[c]on1 + fluorine atom ([F])	541
C-H	[CH2]C(=O)c1cc(F)on1 + hydrogen atom ([H])	401
C-H	CC(=O)c1[c]c(F)on1 + hydrogen atom ([H])	521